**Calculated bond strengths of COCOC(=O)c1cccc(C(=O)OC)c1 (gas phase, 298.15 K, from a machine-learned potential, ±3 kJ/mol)**

bond,radicals formed,bond dissociation enthalpy (kJ/mol)
C-H,COCOC(=O)c1[c]c(C(=O)OC)ccc1 + [H],480.2
C-H,COCOC(=O)c1cc[c]c(C(=O)OC)c1 + [H],477.4
C-H,COCOC(=O)c1[c]ccc(C(=O)OC)c1 + [H],477.2
C-H,COCOC(=O)c1c[c]cc(C(=O)OC)c1 + [H],474.3
C-C,COCOC(=O)c1c[c]ccc1 + CO[C]=O,450.9
C-C,COCO[C]=O + COC(=O)c1c[c]ccc1,445.7
C-O,COCOC(=O)c1cccc([C]=O)c1 + C[O],422.6
C-H,[CH2]OC(=O)c1cccc(C(=O)OCOC)c1 + [H],415.9
C-H,[CH2]OCOC(=O)c1cccc(C(=O)OC)c1 + [H],410.3
C-H,CO[CH]OC(=O)c1cccc(C(=O)OC)c1 + [H],410.1
C-O,COC[O] + COC(=O)c1cccc([C]=O)c1,407.5
C-O,[CH2]OC + COC(=O)c1cccc(C([O])=O)c1,376.9
C-O,C[O] + [CH2]OC(=O)c1cccc(C(=O)OC)c1,371.6
C-O,COCOC(=O)c1cccc(C([O])=O)c1 + [CH3],368.7
C-O,[CH3] + COC(=O)c1cccc(C(=O)OC[O])c1,347.4